Calculated proton affinities (isolated molecules, 298.15 K, ±2 kJ/mol):

**COC=C(c1ccco1)C1CC1**

ion formed	atom	proton affinity (kJ/mol)
C[OH+]C=C(c1ccco1)C1CC1	O	842.6

**CC(=O)OCC(O)(C#N)c1ccc(C)cc1**

ion formed	atom	proton affinity (kJ/mol)
CC(=[OH+])OCC(O)(C#N)c1ccc(C)cc1	O	840.5
CC(=O)OCC(O)(C#[NH+])c1ccc(C)cc1	N	820.6
CC(=O)[OH+]CC(O)(C#N)c1ccc(C)cc1	O	759.8

**CCN1CSCC2CCCC21NCC1CNc2[nH]nnc21**

ion formed	atom	proton affinity (kJ/mol)
CC[NH+]1CSCC2CCCC21NCC1CNc2[nH]nnc21	N	1005.6
CCN1CSCC2CCCC21[NH2+]CC1CNc2[nH]nnc21	N	1004.3
CCN1CSCC2CCCC21NCC1CNc2[nH]n[nH+]c21	N	970.8
CCN1CSCC2CCCC21NCC1CNc2[nH][nH+]nc21	N	929.1
CCN1CSCC2CCCC21NCC1C[NH2+]c2[nH]nnc21	N	897.1

**CC(=O)CCOS(C)(=O)=O**

ion formed	atom	proton affinity (kJ/mol)
CC(=[OH+])CCOS(C)(=O)=O	O	869.1